Effects of one substituent (computed, isolated molecules, 298.15 K, ±1.9 kJ/mol)

**Bond dissociation enthalpy**

{"substituent": "cyclobutyl", "molecule": "N=CC1CCC1", "product": "[N]=CC1CCC1 + [H]", "bond_dissociation_enthalpy_kj_per_mol": 374.6}
{"substituent": "4-cyanophenyl", "molecule": "N#Cc1ccc(C=N)cc1", "product": "[N]=Cc1ccc(C#N)cc1 + [H]", "bond_dissociation_enthalpy_kj_per_mol": 376.4}
{"substituent": "isopropenyl", "molecule": "C=C(C)C=N", "product": "C=C(C)C=[N] + [H]", "bond_dissociation_enthalpy_kj_per_mol": 381.2}
{"substituent": "4-methoxyphenyl", "molecule": "COc1ccc(C=N)cc1", "product": "COc1ccc(C=[N])cc1 + [H]", "bond_dissociation_enthalpy_kj_per_mol": 382.6}
{"substituent": "2-thienyl", "molecule": "N=Cc1cccs1", "product": "[N]=Cc1cccs1 + [H]", "bond_dissociation_enthalpy_kj_per_mol": 386.9}
{"substituent": "cyano", "molecule": "N#CC=N", "product": "[N]=CC#N + [H]", "bond_dissociation_enthalpy_kj_per_mol": 390.7}
{"substituent": "phenoxy", "molecule": "N=COc1ccccc1", "product": "[N]=COc1ccccc1 + [H]", "bond_dissociation_enthalpy_kj_per_mol": 409.8}
{"substituent": "fluoro", "molecule": "N=CF", "product": "[N]=CF + [H]", "bond_dissociation_enthalpy_kj_per_mol": 420.6}

{"substituent": "isopropyl", "molecule": "CC(=O)Oc1nccc(C(C)C)n1", "product": "CC(=O)Oc1n[c]cc(C(C)C)n1 + [H]", "bond_dissociation_enthalpy_kj_per_mol": 450.2}
{"substituent": "vinyl", "molecule": "C=Cc1ccnc(OC(C)=O)n1", "product": "C=Cc1c[c]nc(OC(C)=O)n1 + [H]", "bond_dissociation_enthalpy_kj_per_mol": 451.1}
{"substituent": "benzyl", "molecule": "CC(=O)Oc1nccc(Cc2ccccc2)n1", "product": "CC(=O)Oc1n[c]cc(Cc2ccccc2)n1 + [H]", "bond_dissociation_enthalpy_kj_per_mol": 451.5}
{"substituent": "acetyl", "molecule": "CC(=O)Oc1nccc(C(C)=O)n1", "product": "CC(=O)Oc1n[c]cc(C(C)=O)n1 + [H]", "bond_dissociation_enthalpy_kj_per_mol": 452.5}
{"substituent": "methylsulfonyl", "molecule": "CC(=O)Oc1nccc(S(C)(=O)=O)n1", "product": "CC(=O)Oc1n[c]cc(S(C)(=O)=O)n1 + [H]", "bond_dissociation_enthalpy_kj_per_mol": 452.7}
{"substituent": "bromo", "molecule": "CC(=O)Oc1nccc(Br)n1", "product": "CC(=O)Oc1n[c]cc(Br)n1 + [H]", "bond_dissociation_enthalpy_kj_per_mol": 452.9}
{"substituent": "carbamoyl", "molecule": "CC(=O)Oc1nccc(C(N)=O)n1", "product": "CC(=O)Oc1n[c]cc(C(N)=O)n1 + [H]", "bond_dissociation_enthalpy_kj_per_mol": 453.5}
{"substituent": "carboxy", "molecule": "CC(=O)Oc1nccc(C(=O)O)n1", "product": "CC(=O)Oc1n[c]cc(C(=O)O)n1 + [H]", "bond_dissociation_enthalpy_kj_per_mol": 454.9}

**Deprotonation enthalpy**

{"substituent": "cyano", "molecule": "N#CCNCC(N)=O", "product": "N#CC[N-]CC(N)=O", "deprotonation_enthalpy_kj_per_mol": 1508.2}
{"substituent": "carbamoyl", "molecule": "NC(=O)CNCC(N)=O", "product": "NC(=O)C[N-]CC(N)=O", "deprotonation_enthalpy_kj_per_mol": 1511.1}
{"substituent": "trifluoromethyl", "molecule": "NC(=O)CNCC(F)(F)F", "product": "NC(=O)C[N-]CC(F)(F)F", "deprotonation_enthalpy_kj_per_mol": 1523.8}
{"substituent": "hydroxymethyl", "molecule": "NC(=O)CNCCO", "product": "NC(=O)C[N-]CCO", "deprotonation_enthalpy_kj_per_mol": 1531.8}
{"substituent": "methoxycarbonyl", "molecule": "COC(=O)CNCC(N)=O", "product": "COC(=O)C[N-]CC(N)=O", "deprotonation_enthalpy_kj_per_mol": 1552.4}
{"substituent": "ethynyl", "molecule": "C#CCNCC(N)=O", "product": "C#CC[N-]CC(N)=O", "deprotonation_enthalpy_kj_per_mol": 1552.6}
{"substituent": "aminomethyl", "molecule": "NCCNCC(N)=O", "product": "NCC[N-]CC(N)=O", "deprotonation_enthalpy_kj_per_mol": 1554.1}
{"substituent": "tert-butyl", "molecule": "CC(C)(C)CNCC(N)=O", "product": "CC(C)(C)C[N-]CC(N)=O", "deprotonation_enthalpy_kj_per_mol": 1561.6}